**Reaction enthalpies from bond strengths (computed, gas phase, 298.15 K, bond dissociation enthalpies in kJ/mol, machine-learned potential, ±2 kJ/mol)**

NC(=O)c1nnon1 + Cl -> Clc1nnon1 + NC=O; broken C-C in NC(=O)c1nnon1 449.8, Cl-H in Cl 431.1; formed C-Cl in Clc1nnon1 421.8, C-H in NC=O 392.6; ΔH 880.9 - 814.4 = 66.5 kJ/mol